Calculated reaction thermochemistry (isolated molecules, 298.15 K, machine-learned potential, ±3 kJ/mol)

reaction: type; heat of reaction (kJ/mol)
COC(=O)c1ncc(Cc2ccccc2)cn1 + methane (C) ⇌ methyl formate (COC=O) + Cc1ncc(Cc2ccccc2)cn1: exchange of groups with methane; 2.1
COC(=O)c1ncc(Cl)cn1 + chlorine (ClCl) ⇌ COC(=O)c1ncc(Cl)c(Cl)n1 + hydrogen chloride (Cl): chlorination of the aromatic ring; -120.3
COC(=O)c1ncc(F)cn1 + methane (C) ⇌ methyl formate (COC=O) + Cc1ncc(F)cn1: exchange of groups with methane; 0.8
COC(=O)c1ncc(N)cn1 + nitric acid (O[N+](=O)[O-]) ⇌ COC(=O)c1ncc(N)c([N+](=O)[O-])n1 + water (O): nitration of the aromatic ring with nitric acid; -121.1
COC(=O)c1ncc(NC(C)=O)cn1 + chlorine (ClCl) ⇌ COC(=O)c1ncc(NC(=O)CCl)cn1 + hydrogen chloride (Cl): chlorination of a saturated carbon; -110.2
COC(=O)c1ncc(OC)cn1 + chlorine (ClCl) ⇌ COC(=O)c1ncc(OC)c(Cl)n1 + hydrogen chloride (Cl): chlorination of the aromatic ring; -122.7
COC(=O)c1ncc(S)cn1 + nitric acid (O[N+](=O)[O-]) ⇌ COC(=O)c1ncc(S)c([N+](=O)[O-])n1 + water (O): nitration of the aromatic ring with nitric acid; -102.6
COC(=O)c1ncc([N+](=O)[O-])cn1 + chlorine (ClCl) ⇌ O=C(OCCl)c1ncc([N+](=O)[O-])cn1 + hydrogen chloride (Cl): chlorination of a saturated carbon; -114.6